Calculated enthalpies of isomers of C2H6FNO2S (gas phase, 298.15 K, ±1.4 kJ/mol):

isomer	ΔH relative to the lowest isomer listed (kJ/mol)
NS(=O)(=O)CCF	0.0
CS(=O)(=O)NCF	0.4
CNS(=O)(=O)CF	50.5